Conformers (computed, gas phase, atoms numbered as in the SMILES, hydrogens last, ±0.1 kcal/mol)

**CN[C@]1(S(=O)(=O)COC)COCCC[C@H]1C**

{"conformer": "1", "shape": "C1-N2-C3-S4 -63°; N2-C3-S4-O5 64°; C3-S4-C7-O8 71°; S4-C7-O8-C9 85°", "relative_energy_kcal_per_mol": 0.00}
{"conformer": "2", "shape": "C1-N2-C3-S4 -60°; N2-C3-S4-O5 81°; C3-S4-C7-O8 -108°; S4-C7-O8-C9 -80°", "relative_energy_kcal_per_mol": 0.53}
{"conformer": "3", "shape": "C1-N2-C3-S4 -81°; N2-C3-S4-O5 78°; C3-S4-C7-O8 -154°; S4-C7-O8-C9 -70°", "relative_energy_kcal_per_mol": 0.90}
{"conformer": "4", "shape": "C1-N2-C3-S4 92°; N2-C3-S4-O5 64°; C3-S4-C7-O8 -65°; S4-C7-O8-C9 -170°", "relative_energy_kcal_per_mol": 3.09}
{"conformer": "5", "shape": "C1-N2-C3-S4 56°; N2-C3-S4-O5 -84°; C3-S4-C7-O8 66°; S4-C7-O8-C9 84°", "relative_energy_kcal_per_mol": 3.52}

**CC(=O)NCOC(=O)[C@H](N)S**

{"conformer": "1", "shape": "C1-C2-N4-C5 174°; C2-N4-C5-O6 -90°; N4-C5-O6-C7 -69°; C5-O6-C7-O8 3°; O6-C7-C9-N10 -166°", "relative_energy_kcal_per_mol": 0.00}
{"conformer": "2", "shape": "C1-C2-N4-C5 172°; C2-N4-C5-O6 -80°; N4-C5-O6-C7 -65°; C5-O6-C7-O8 -6°; O6-C7-C9-N10 49°", "relative_energy_kcal_per_mol": 0.31}
{"conformer": "3", "shape": "C1-C2-N4-C5 172°; C2-N4-C5-O6 -89°; N4-C5-O6-C7 179°; C5-O6-C7-O8 3°; O6-C7-C9-N10 -142°", "relative_energy_kcal_per_mol": 0.47}
{"conformer": "4", "shape": "C1-C2-N4-C5 175°; C2-N4-C5-O6 -89°; N4-C5-O6-C7 -69°; C5-O6-C7-O8 4°; O6-C7-C9-N10 -168°", "relative_energy_kcal_per_mol": 1.07}
{"conformer": "5", "shape": "C1-C2-N4-C5 14°; C2-N4-C5-O6 77°; N4-C5-O6-C7 -178°; C5-O6-C7-O8 3°; O6-C7-C9-N10 -141°", "relative_energy_kcal_per_mol": 1.25}

**C[S@](=O)[C@@H](Cl)CCB(O)O**

{"conformer": "1", "shape": "C1-S2-C4-Cl5 -78°; S2-C4-C6-C7 59°; C4-C6-C7-B8 54°; C6-C7-B8-O9 -85°; C7-B8-O9-H19 -1°; hydrogen bond O9-H···O3 1.81 Å", "relative_energy_kcal_per_mol": 0.00}
{"conformer": "2", "shape": "C1-S2-C4-Cl5 63°; S2-C4-C6-C7 -52°; C4-C6-C7-B8 -60°; C6-C7-B8-O9 -86°; C7-B8-O9-H19 180°; hydrogen bond O10-H···O3 1.87 Å", "relative_energy_kcal_per_mol": 1.55}
{"conformer": "3", "shape": "C1-S2-C4-Cl5 -77°; S2-C4-C6-C7 59°; C4-C6-C7-B8 55°; C6-C7-B8-O9 -84°; C7-B8-O9-H19 -3°; hydrogen bond O9-H···O3 1.82 Å", "relative_energy_kcal_per_mol": 3.09}
{"conformer": "4", "shape": "C1-S2-C4-Cl5 53°; S2-C4-C6-C7 173°; C4-C6-C7-B8 -62°; C6-C7-B8-O9 147°; C7-B8-O9-H19 -3°", "relative_energy_kcal_per_mol": 7.88}
{"conformer": "5", "shape": "C1-S2-C4-Cl5 -70°; S2-C4-C6-C7 162°; C4-C6-C7-B8 79°; C6-C7-B8-O9 -157°; C7-B8-O9-H19 4°", "relative_energy_kcal_per_mol": 8.23}